**Effects of one substituent, calculated (isolated molecules, 298.15 K, ±0.5 kcal/mol)**

Bond dissociation enthalpy

substituent: molecule, product, bond dissociation enthalpy (kcal/mol)
dimethylamino: CC(=O)NCC(C)CN(C)C, [CH2]C(CNC(C)=O)CN(C)C + [H], 101.9
methoxycarbonyl: COC(=O)CC(C)CNC(C)=O, [CH2]C(CNC(C)=O)CC(=O)OC + [H], 101.9
cyclopropyl: CC(=O)NCC(C)CC1CC1, [CH2]C(CNC(C)=O)CC1CC1 + [H], 100.7
nitro: CC(=O)NCC(C)C[N+](=O)[O-], [CH2]C(CNC(C)=O)C[N+](=O)[O-] + [H], 102.2
ethynyl: C#CCC(C)CNC(C)=O, C#CCC([CH2])CNC(C)=O + [H], 102.1
carbamoyl: CC(=O)NCC(C)CC(N)=O, [CH2]C(CNC(C)=O)CC(N)=O + [H], 102.0
chloro: CC(=O)NCC(C)CCl, [CH2]C(CCl)CNC(C)=O + [H], 102.1
hydroxy: CC(=O)NCC(C)CO, [CH2]C(CO)CNC(C)=O + [H], 101.8

substituent: molecule, product, bond dissociation enthalpy (kcal/mol)
acetyl: CC(=O)COC(=O)CCl, CC(=O)C[O] + O=[C]CCl, 97.6
carbamoyl: NC(=O)COC(=O)CCl, NC(=O)C[O] + O=[C]CCl, 96.6
trifluoromethyl: O=C(CCl)OCC(F)(F)F, O=[C]CCl + [O]CC(F)(F)F, 97.6
fluoro: O=C(CCl)OCF, O=[C]CCl + [O]CF, 92.5
cyano: N#CCOC(=O)CCl, N#CC[O] + O=[C]CCl, 97.7
formyl: O=CCOC(=O)CCl, [O]CC=O + O=[C]CCl, 97.9
methoxy: COCOC(=O)CCl, COC[O] + O=[C]CCl, 95.2
H: COC(=O)CCl, C[O] + O=[C]CCl, 98.6

Proton affinity

substituent: molecule, product, proton affinity (kcal/mol)
formyl: CC(=O)CNC(=O)NC=O, CC(=O)CNC(=[OH+])NC=O, 214.0
methoxymethyl: COCNC(=O)NCC(C)=O, COCNC(=[OH+])NCC(C)=O, 224.3
carboxymethyl: CC(=O)CNC(=O)NCC(=O)O, CC(=O)CNC(=[OH+])NCC(=O)O, 222.2
tert-butyl: CC(=O)CNC(=O)NC(C)(C)C, CC(=O)CNC(=[OH+])NC(C)(C)C, 224.5
H: CC(=O)CNC(N)=O, CC(=O)CNC(N)=[OH+], 218.6
aminomethyl: CC(=O)CNC(=O)NCN, CC(=O)CNC(=[OH+])NCN, 228.7
2-hydroxyethyl: CC(=O)CNC(=O)NCCO, CC(=O)CNC(=[OH+])NCCO, 229.0
hydroxymethyl: CC(=O)CNC(=O)NCO, CC(=O)CNC(=[OH+])NCO, 219.8